# Computed enthalpies of homolysis (isolated molecules, 298.15 K, some bonds left out, ±0.5 kcal/mol)

## C#CC(O)=CC(=O)CS(C)(=O)=O

bond: radicals formed | enthalpy of homolysis (kcal/mol)
C-H: [C]#CC(O)=CC(=O)CS(C)(=O)=O + hydrogen atom, [H] | 134.2
C-H: C#CC(O)=[C]C(=O)CS(C)(=O)=O + hydrogen atom, [H] | 118.0
C-C: [CH]=C(O)C#C + CS(=O)(=O)C[C]=O | 111.0
C-O: C#C[C]=CC(=O)CS(C)(=O)=O + hydroxyl radical, [OH] | 107.1
C-H: C#CC(O)=CC(=O)CS([CH2])(=O)=O + hydrogen atom, [H] | 104.7
C-H: C#CC(O)=CC(=O)[CH]S(C)(=O)=O + hydrogen atom, [H] | 98.1
O-H: C#CC([O])=CC(=O)CS(C)(=O)=O + hydrogen atom, [H] | 95.8
C-C: C#CC(O)=C[C]=O + [CH2]S(C)(=O)=O | 89.8
C-S: C#CC(O)=CC(=O)C[S](=O)=O + methyl radical, [CH3] | 74.0
C-S: C#CC(O)=CC([CH2])=O + C[S](=O)=O | 63.8

## C#CC(O)=CC(=O)Cc1ccncc1

C-H: [C]#CC(O)=CC(=O)Cc1ccncc1 + hydrogen atom, [H] | 134.0
C-H: C#CC(O)=[C]C(=O)Cc1ccncc1 + hydrogen atom, [H] | 117.1
C-H: C#CC(O)=CC(=O)Cc1[c]cncc1 + hydrogen atom, [H] | 113.2
C-C: [CH]=C(O)C#C + O=[C]Cc1ccncc1 | 109.0
C-H: C#CC(O)=CC(=O)Cc1c[c]ncc1 + hydrogen atom, [H] | 107.3
C-O: C#C[C]=CC(=O)Cc1ccncc1 + hydroxyl radical, [OH] | 106.9
C-C: C#CC(O)=CC([CH2])=O + [c]1ccncc1 | 95.7
O-H: C#CC([O])=CC(=O)Cc1ccncc1 + hydrogen atom, [H] | 95.4
C-H: C#CC(O)=CC(=O)[CH]c1ccncc1 + hydrogen atom, [H] | 84.3
C-C: C#CC(O)=C[C]=O + [CH2]c1ccncc1 | 76.8

## C#CCC(=O)C=C(O)C=C

C-H: [C]#CCC(=O)C=C(O)C=C + hydrogen atom, [H] | 133.6
C-C: [C]#C + [CH2]C(=O)C=C(O)C=C | 117.8
C-H: C#CCC(=O)[C]=C(O)C=C + hydrogen atom, [H] | 117.0
C-H: [CH]=CC(O)=CC(=O)CC#C + hydrogen atom, [H] | 112.7
C-O: C#CCC(=O)C=[C]C=C + hydroxyl radical, [OH] | 112.1
C-C: C#CC[C]=O + [CH]=C(O)C=C | 111.1
C-H: C#CCC(=O)C=C(O)[C]=C + hydrogen atom, [H] | 106.4
O-H: C#CCC(=O)C=C([O])C=C + hydrogen atom, [H] | 97.7
C-H: C#C[CH]C(=O)C=C(O)C=C + hydrogen atom, [H] | 83.8
C-C: C#C[CH2] + C=CC(O)=C[C]=O | 76.2